Conformers (computed, isolated molecules, atoms numbered as in the SMILES, hydrogens last, ±0.1 kcal/mol)

CC[C@@H](C)[C@]1(C(=O)OC)[C@@H]2CCC[C@@H]21:

conformer: shape | relative energy (kcal/mol)
1: C1-C2-C3-C4 69°; C2-C3-C5-C6 -64°; C3-C5-C6-O7 0°; C5-C6-O8-C9 -180° | 0.00
2: C1-C2-C3-C4 71°; C2-C3-C5-C6 -65°; C3-C5-C6-O7 -178°; C5-C6-O8-C9 179° | 0.27
3: C1-C2-C3-C4 -70°; C2-C3-C5-C6 -70°; C3-C5-C6-O7 154°; C5-C6-O8-C9 -179° | 3.09
4: C1-C2-C3-C4 66°; C2-C3-C5-C6 -62°; C3-C5-C6-O7 -80°; C5-C6-O8-C9 -178° | 3.14
5: C1-C2-C3-C4 -67°; C2-C3-C5-C6 -74°; C3-C5-C6-O7 -15°; C5-C6-O8-C9 176° | 3.29

CCO[C@@H]1CCC[C@@](OCC)([C@@H](CCC2CCCCC2)NO)C1:

1: C1-C2-O3-C4 -174°; C2-O3-C4-C5 -68°; C7-C8-O9-C10 -175°; C8-O9-C10-C11 172°; C7-C8-C12-C13 -68° | 0.00
2: C1-C2-O3-C4 -179°; C2-O3-C4-C5 -79°; C7-C8-O9-C10 -55°; C8-O9-C10-C11 111°; C7-C8-C12-C13 176° | 1.61
3: C1-C2-O3-C4 -70°; C2-O3-C4-C5 -133°; C7-C8-O9-C10 58°; C8-O9-C10-C11 178°; C7-C8-C12-C13 -165° | 1.88
4: C1-C2-O3-C4 171°; C2-O3-C4-C5 -179°; C7-C8-O9-C10 56°; C8-O9-C10-C11 169°; C7-C8-C12-C13 -167° | 2.61

CCO[C@@H]1CCC[C@](OCC)([C@@H](CCC2CCCCC2)NO)C1:

1: C1-C2-O3-C4 180°; C2-O3-C4-C5 -157°; C7-C8-O9-C10 168°; C8-O9-C10-C11 175°; C7-C8-C12-C13 -57°; O3 on C4 equatorial; O9 on C8 axial; C12 on C8 equatorial; C14 on C15 equatorial | 0.00
2: C1-C2-O3-C4 -172°; C2-O3-C4-C5 -66°; C7-C8-O9-C10 165°; C8-O9-C10-C11 164°; C7-C8-C12-C13 89°; hydrogen bond O22-H···O3 1.98 Å | 7.48
3: C1-C2-O3-C4 -170°; C2-O3-C4-C5 -69°; C7-C8-O9-C10 -53°; C8-O9-C10-C11 -179°; C7-C8-C12-C13 -180°; hydrogen bond O22-H···O3 1.96 Å | 11.68
4: C1-C2-O3-C4 82°; C2-O3-C4-C5 -155°; C7-C8-O9-C10 -65°; C8-O9-C10-C11 169°; C7-C8-C12-C13 175° | 12.60
5: C1-C2-O3-C4 -176°; C2-O3-C4-C5 -69°; C7-C8-O9-C10 88°; C8-O9-C10-C11 -89°; C7-C8-C12-C13 -176° | 15.10